Deprotonation enthalpies of CS(=O)(=O)c1ccc2ccc(N)nc2c1 (calculated, gas phase, 298.15 K, ±0.6 kcal/mol):

ion formed	atom	deprotonation enthalpy (kcal/mol)
CS(=O)(=O)c1ccc2ccc([NH-])nc2c1	N	345.3
[CH2-]S(=O)(=O)c1ccc2ccc(N)nc2c1	C	362.5